Conformers of CS[C@H]1C[C@H]2CO[C@@](B(O)O)([C@H](CO)n3cnc(F)c3)C[C@H]2CS1, calculated (isolated molecules, atoms numbered as in the SMILES, hydrogens last, ±0.1 kcal/mol)

| conformer | shape | relative energy (kcal/mol) |
| --- | --- | --- |
| 1 | C1-S2-C3-C4 61°; O7-C8-B9-O10 -2°; C8-B9-O10-H34 0°; C8-B9-O11-H35 178°; O7-C8-C12-C13 -76°; hydrogen bond O10-H···O7 2.03 Å | 0.00 |
| 2 | C1-S2-C3-C4 80°; O7-C8-B9-O10 -179°; C8-B9-O10-H34 -177°; C8-B9-O11-H35 4°; O7-C8-C12-C13 51°; hydrogen bond O11-H···O7 2.15 Å | 1.28 |
| 3 | C1-S2-C3-C4 174°; O7-C8-B9-O10 -113°; C8-B9-O10-H34 178°; C8-B9-O11-H35 -173°; O7-C8-C12-C13 -53° | 4.39 |
| 4 | C1-S2-C3-C4 173°; O7-C8-B9-O10 175°; C8-B9-O10-H34 -177°; C8-B9-O11-H35 179°; O7-C8-C12-C13 45° | 4.85 |